## Computed geometry and vibrations of C/C(=C/c1ccccc1)c1ccccc1, C15H14 (isolated molecules, Å, at the energy minimum)

Frequencies (harmonic, cm-1): 31, 44, 68, 104, 149, 190, 194, 250, 289, 330, 399, 408, 414, 488, 505, 553, 589, 627, 629, 645, 708, 710, 739, 770, 780, 852, 858, 860, 875, 932, 937, 989, 989, 1004, 1005, 1015, 1017, 1024, 1047, 1051, 1064, 1093, 1101, 1112, 1171, 1173, 1199, 1201, 1234, 1247, 1310, 1323, 1353, 1357, 1400, 1415, 1475, 1479, 1485, 1498, 1529, 1534, 1621, 1624, 1648, 1650, 1694, 3030, 3091, 3125, 3136, 3171, 3175, 3181, 3181, 3190, 3191, 3197, 3200, 3207, 3208
Zero-point energy: 636.1 kJ/mol
Entropy at 298.15 K (vibrations below 60 cm^-1 counted as 60): 468.2 J/(mol K)
Rotational constants (GHz): 0.998, 0.436, 0.342

29
C/C(=C/c1ccccc1)c1ccccc1
H 0.508 -0.755 -1.332
H -3.245 0.549 1.694
H 3.927 1.577 -2.422
C 0.299 1.365 -1.041
H 0.906 -3.771 2.389
H -2.311 -2.213 0.035
H -1.687 2.198 -0.822
C 2.918 1.520 -2.039
C 2.236 2.679 -1.686
C 2.286 0.286 -1.910
C -1.083 1.344 -0.532
C 0.386 -2.929 1.956
C 0.990 0.208 -1.417
C -1.426 -2.046 0.635
H 1.735 -1.468 2.767
C 0.187 -0.553 1.605
C 0.852 -1.635 2.166
C -0.755 -3.132 1.189
H -1.125 -4.133 1.020
C -3.125 0.536 0.610
H 2.802 -0.619 -2.198
H 0.405 3.504 -0.934
C -1.673 0.416 0.242
H 0.553 0.453 1.761
H -3.692 -0.319 0.239
H 2.712 3.643 -1.794
C -0.956 -0.745 0.824
C 0.936 2.599 -1.201
H -3.562 1.442 0.194